# Geometry (computed, isolated molecules, Å, at the energy minimum)

27
C8H16N2O
O -0.165 0.034 -2.551
H -2.801 0.543 1.114
H 2.173 -0.966 0.058
N -0.084 -1.460 1.494
H -1.922 1.057 -1.097
C 1.738 -0.075 0.521
C 0.892 0.634 -0.520
H 0.049 -2.301 2.033
C 0.994 -0.510 1.781
C -1.633 0.112 -0.629
C 0.722 1.134 -2.721
H -1.615 -0.709 2.774
H 0.608 0.368 2.310
H 2.562 0.584 0.805
H -2.333 -0.642 -0.993
H 1.171 1.070 -3.708
C -0.237 -0.226 -1.141
H 1.717 -0.977 2.451
C -1.438 -0.963 1.718
H 0.459 1.543 -0.090
N 1.704 1.057 -1.668
H 0.173 2.076 -2.622
H 2.344 0.302 -1.894
H -1.161 1.105 1.225
C -1.770 0.265 0.885
H -0.022 -1.282 -0.995
H -2.126 -1.771 1.459
SMILES: C1CNCC[C@H]2NCO[C@@H]2C1